Isomers (computed, isolated molecules, 298.15 K)

C9H14F3NO2 (±0.2 kcal/mol):

isomer: ΔH relative to the lowest isomer listed (kcal/mol)
CO[C@@H]1N[C@@H]2C[C@H](C(F)(F)F)C[C@H]2CO1: 2.8
CO[C@@H]1N[C@H]2C[C@@H](C(F)(F)F)C[C@@H]2CO1: 1.4
CO[C@@H]1N[C@@H]2C[C@H](C(F)(F)F)C[C@@H]2CO1: 1.4
CO[C@@H]1N[C@@H]2C[C@@H](C(F)(F)F)C[C@@H]2CO1: 0.0

C7H11ClO2 (±0.2 kcal/mol):

O=C(O)[C@H]1CC[C@@H](Cl)CC1: 0.3
O=C(O)[C@H]1CC[C@H](Cl)CC1: 0.0

C14H21N3O (±0.3 kcal/mol):

O=C(N[C@@H]1CCCCN1)[C@@H]1CCCc2cc[nH]c21: 1.4
O=C(N[C@@H]1CCCCN1)[C@H]1CCCc2cc[nH]c21: 0.0

C10H15NO2S (±0.2 kcal/mol):

CC(=O)N[C@@H]1CC[C@@H]2C[C@@]2(S)[C@@H]1C=O: 31.2
CC(=O)N[C@@H]1CC[C@@H]2C[C@@]2(S)[C@H]1C=O: 30.1
CC(=O)N[C@@H]1CC[C@H]2C[C@@]2(S)[C@@H]1C=O: 1.4
CC(=O)N[C@@H]1CC[C@@H]2C[C@]2(S)[C@@H]1C=O: 0.0

C10H14O2 (±0.5 kcal/mol):

C#C[C@@H](C=C)OC/C=C\CCO: 50.4
C#CC[C@@H](/C=C/CCO)OC=C: 42.7
C=CO[C@@H](/C=C\C1CC1)C(C)=O: 20.0
COC(=O)/C(=C/C1CC1)C1CC1: 10.7
C#CC[C@@H](C)OC(=O)CCC=C: 7.5
O=C(O)/C(=C/C1CCC1)C1CC1: 0.0

C18H20 (±0.3 kcal/mol):

c1ccc(C[C@@H]2CCC[C@@H]2c2ccccc2)cc1: 1.7
c1ccc(C[C@@H]2CCC[C@H]2c2ccccc2)cc1: 0.0

C10H16BBrN2O3S (±0.3 kcal/mol):

C#C[C@@]1(Br)C[C@@H](S)[C@H](B(O)O)[C@@](C)(NC(N)=O)C1: 1.4
C#C[C@@]1(Br)C[C@@H](S)[C@H](B(O)O)[C@](C)(NC(N)=O)C1: 0.2
C#C[C@@]1(Br)C[C@@H](S)[C@@H](B(O)O)[C@@](C)(NC(N)=O)C1: 0.0

C15H21N3O4 (±0.3 kcal/mol):

COC(=O)[C@@]12C[C@H]([C@@H](O)c3cnccn3)CC[C@H]1COCN2: 2.7
COC(=O)[C@@]12C[C@@H]([C@H](O)c3cnccn3)CC[C@@H]1COCN2: 1.5
COC(=O)[C@@]12C[C@H]([C@@H](O)c3cnccn3)CC[C@@H]1COCN2: 0.2
COC(=O)[C@@]12C[C@@H]([C@@H](O)c3cnccn3)CC[C@@H]1COCN2: 0.0